**Bond dissociation enthalpies, calculated (isolated molecules, 298.15 K, ±0.5 kcal/mol)**

CN(C)C1CCCC1F

bond,radicals formed,bond dissociation enthalpy (kcal/mol)
C-F,CN(C)C1[CH]CCC1 + [F] (fluorine atom),112.2
C-H,CN(C)C1CCC[C]1F + [H] (hydrogen atom),97.5
C-H,CN(C)C1[CH]CCC1F + [H] (hydrogen atom),96.8
C-H,CN(C)C1CC[CH]C1F + [H] (hydrogen atom),96.4
C-H,CN(C)C1C[CH]CC1F + [H] (hydrogen atom),96.2
C-H,[CH2]N(C)C1CCCC1F + [H] (hydrogen atom),91.9
C-H,CN(C)[C]1CCCC1F + [H] (hydrogen atom),87.0
C-N,[CH3] (methyl radical) + C[N]C1CCCC1F,76.5
C-N,C[N]C + FC1[CH]CCC1,75.7

C#CCC1CCC1Cc1ccccc1

bond,radicals formed,bond dissociation enthalpy (kcal/mol)
C-H,[C]#CCC1CCC1Cc1ccccc1 + [H] (hydrogen atom),132.8
C-C,[C]#C + [CH2]C1CCC1Cc1ccccc1,125.3
C-H,C#CCC1CCC1Cc1cc[c]cc1 + [H] (hydrogen atom),112.9
C-H,C#CCC1CCC1Cc1[c]cccc1 + [H] (hydrogen atom),112.6
C-H,C#CCC1CCC1Cc1c[c]ccc1 + [H] (hydrogen atom),112.5
C-C,C#CCC1CCC1[CH2] + [c]1ccccc1 (phenyl radical),103.0
C-H,C#CCC1[CH]CC1Cc1ccccc1 + [H] (hydrogen atom),101.0
C-H,C#CCC1C[CH]C1Cc1ccccc1 + [H] (hydrogen atom),100.8
C-H,C#CC[C]1CCC1Cc1ccccc1 + [H] (hydrogen atom),100.3
C-H,C#CCC1CC[C]1Cc1ccccc1 + [H] (hydrogen atom),99.0
C-H,C#C[CH]C1CCC1Cc1ccccc1 + [H] (hydrogen atom),88.7
C-H,C#CCC1CCC1[CH]c1ccccc1 + [H] (hydrogen atom),88.6
C-C,C#C[CH2] + [CH]1CCC1Cc1ccccc1,81.6
C-C,C#CCC1[CH]CC1 + [CH2]c1ccccc1 (benzyl radical),80.6

CCCC(N)COC(C)=O

bond,radicals formed,bond dissociation enthalpy (kcal/mol)
C-H,[CH2]CCC(N)COC(C)=O + [H] (hydrogen atom),101.2
N-H,CCCC([NH])COC(C)=O + [H] (hydrogen atom),101.1
C-O,CCCC(N)C[O] + C[C]=O (acetyl radical),99.5
C-H,CC[CH]C(N)COC(C)=O + [H] (hydrogen atom),98.9
C-H,CCCC(N)[CH]OC(C)=O + [H] (hydrogen atom),98.9
C-H,[CH2]C(=O)OCC(N)CCC + [H] (hydrogen atom),98.7
C-H,C[CH]CC(N)COC(C)=O + [H] (hydrogen atom),98.0
C-C,CCCC(N)CO[C]=O + [CH3] (methyl radical),94.2
C-O,[CH2]C(N)CCC + CC([O])=O,89.9
C-H,CCC[C](N)COC(C)=O + [H] (hydrogen atom),89.3
C-C,[CH3] (methyl radical) + [CH2]CC(N)COC(C)=O,88.9
C-C,[CH2]C (ethyl radical) + [CH2]C(N)COC(C)=O,88.8
C-N,CCC[CH]COC(C)=O + [NH2] (amino radical),86.6
C-C,CCC[CH]N + [CH2]OC(C)=O,83.2
C-C,[CH2]CC + CC(=O)OC[CH]N,79.7